Calculated acidities (gas phase, 298.15 K, machine-learned potential, ±0.02 eV)

**N#Cc1c(O)sc2cc(N)cc(NNC(F)F)c12**

ion formed: atom | deprotonation enthalpy (eV)
N#Cc1c([O-])sc2cc(N)cc(NNC(F)F)c12: O | 13.616
N#Cc1c(O)sc2cc(N)cc([N-]NC(F)F)c12: N | 14.792
N#Cc1c(O)sc2cc(N)cc(N[N-]C(F)F)c12: N | 15.086
N#Cc1c(O)sc2cc([NH-])cc(NNC(F)F)c12: N | 15.216

**CC(C(=O)O)N(C)C**

CC(C(=O)[O-])N(C)C: O | 14.913
C[C-](C(=O)O)N(C)C: C | 15.992